Calculated vibrations (gas phase, harmonic)

N#Cc1ccc([C@@H](c2ccccc2)C(F)F)cc1, C15H11F2N:

Vibrational wavenumbers, cm⁻¹: 25, 32, 46, 75, 86, 123, 129, 159, 228, 263, 279, 289, 332, 407, 410, 422, 448, 525, 545, 549, 568, 626, 641, 658, 663, 713, 730, 774, 794, 832, 854, 857, 864, 907, 938, 977, 991, 993, 999, 1011, 1019, 1042, 1054, 1094, 1110, 1132, 1164, 1176, 1200, 1208, 1210, 1221, 1227, 1289, 1304, 1326, 1338, 1357, 1372, 1406, 1413, 1445, 1489, 1536, 1547, 1612, 1632, 1653, 1660, 2281, 3053, 3100, 3171, 3186, 3189, 3196, 3197, 3207, 3211, 3212, 3212
Zero-point energy: 6.026 eV
Entropy at 298.15 K (vibrations below 60 cm^-1 counted as 60): 518.7 J/(mol K)
Rotational constants (GHz): 0.666, 0.258, 0.217

CN[C@@H]1C[C@@H](O)C[C@H]1Cl, C6H12ClNO:

Vibrational wavenumbers, cm⁻¹: 57, 106, 133, 192, 210, 276, 317, 343, 403, 417, 437, 476, 682, 734, 765, 790, 834, 863, 905, 953, 989, 1021, 1059, 1083, 1094, 1142, 1158, 1172, 1194, 1216, 1242, 1274, 1279, 1322, 1340, 1345, 1366, 1382, 1450, 1463, 1469, 1473, 1496, 1506, 1527, 2982, 2993, 3063, 3073, 3085, 3106, 3120, 3129, 3138, 3141, 3540, 3802
Zero-point energy: 4.967 eV
Entropy at 298.15 K (vibrations below 60 cm^-1 counted as 60): 399.7 J/(mol K)
Rotational constants (GHz): 1.877, 1.104, 0.833

CN[C@@H]1C[C@H](O)C[C@@H]1Cl, C6H12ClNO:

Vibrational wavenumbers, cm⁻¹: 81, 96, 170, 185, 244, 272, 336, 361, 420, 427, 487, 619, 665, 756, 804, 833, 851, 879, 927, 968, 978, 1007, 1047, 1068, 1116, 1142, 1155, 1171, 1200, 1214, 1252, 1286, 1293, 1321, 1345, 1350, 1358, 1393, 1461, 1473, 1485, 1490, 1496, 1510, 1526, 2989, 2992, 3051, 3077, 3092, 3103, 3103, 3122, 3134, 3136, 3516, 3671
Zero-point energy: 4.991 eV
Entropy at 298.15 K (vibrations below 60 cm^-1 counted as 60): 391.8 J/(mol K)
Rotational constants (GHz): 1.743, 1.176, 0.870

CN[C@@H]1C[C@H](O)C[C@H]1Cl, C6H12ClNO:

Vibrational wavenumbers, cm⁻¹: 37, 112, 152, 198, 215, 260, 308, 396, 416, 431, 458, 621, 698, 748, 773, 844, 847, 883, 922, 950, 978, 993, 1063, 1083, 1085, 1138, 1163, 1168, 1188, 1220, 1253, 1267, 1280, 1319, 1342, 1349, 1361, 1387, 1462, 1465, 1476, 1484, 1493, 1508, 1525, 2995, 3012, 3061, 3078, 3094, 3107, 3115, 3130, 3134, 3143, 3512, 3705
Zero-point energy: 4.985 eV
Entropy at 298.15 K (vibrations below 60 cm^-1 counted as 60): 395.4 J/(mol K)
Rotational constants (GHz): 1.650, 1.192, 0.834

O=C(O)[C@@H](CC1CC1)c1ccc([N+](=O)[O-])cc1, C12H13NO4:

Vibrational wavenumbers, cm⁻¹: 26, 34, 45, 53, 60, 94, 116, 148, 183, 198, 259, 295, 320, 348, 378, 418, 435, 493, 524, 530, 606, 630, 656, 681, 706, 753, 769, 786, 803, 834, 847, 854, 865, 881, 897, 930, 966, 985, 1003, 1036, 1040, 1054, 1074, 1086, 1119, 1134, 1137, 1143, 1176, 1201, 1205, 1222, 1230, 1268, 1274, 1319, 1333, 1345, 1363, 1387, 1418, 1430, 1455, 1476, 1484, 1521, 1533, 1586, 1648, 1655, 1810, 3038, 3078, 3092, 3145, 3148, 3153, 3188, 3203, 3233, 3234, 3235, 3246, 3759
Zero-point energy: 6.467 eV
Entropy at 298.15 K (vibrations below 60 cm^-1 counted as 60): 532.1 J/(mol K)
Rotational constants (GHz): 1.119, 0.204, 0.198

C[C@@H]1CC[C@@H](Cc2[nH]cnc2NO)CC[C@@H]1C(F)F, C13H21F2N3O:

Vibrational wavenumbers, cm⁻¹: 18, 29, 48, 53, 67, 92, 100, 153, 176, 196, 218, 229, 255, 266, 273, 278, 310, 333, 337, 387, 407, 409, 420, 454, 475, 515, 539, 558, 593, 669, 697, 717, 730, 755, 781, 804, 827, 830, 875, 903, 912, 931, 942, 958, 988, 1006, 1038, 1040, 1061, 1070, 1078, 1082, 1100, 1119, 1131, 1149, 1168, 1174, 1202, 1218, 1230, 1248, 1267, 1277, 1298, 1301, 1317, 1325, 1336, 1348, 1354, 1361, 1374, 1380, 1392, 1395, 1401, 1407, 1412, 1423, 1426, 1432, 1468, 1481, 1489, 1491, 1499, 1501, 1502, 1506, 1512, 1526, 1666, 2989, 3001, 3002, 3011, 3017, 3023, 3033, 3037, 3046, 3055, 3067, 3068, 3081, 3082, 3094, 3108, 3124, 3268, 3503, 3670, 3825
Zero-point energy: 9.335 eV
Entropy at 298.15 K (vibrations below 60 cm^-1 counted as 60): 583.3 J/(mol K)
Rotational constants (GHz): 0.665, 0.180, 0.158